Bond strengths (calculated, gas phase, 298.15 K, some bonds left out, from a machine-learned potential, ±0.02 eV)

CSC1CC(CO)CO1

bond: radicals formed | bond dissociation enthalpy (eV)
C-S: [CH3] + OCC1COC([S])C1 | 3.266
C-S: C[S] + OCC1C[CH]OC1 | 3.092
C-C: CSC1C[CH]CO1 + [CH2]O | 3.726
C-O: [CH2]C1COC(SC)C1 + [OH] | 4.152
C-H: [CH2]SC1CC(CO)CO1 + [H] | 4.111
C-H: CS[C]1CC(CO)CO1 + [H] | 4.023
C-H: CSC1[CH]C(CO)CO1 + [H] | 4.280
C-H: CSC1C[C](CO)CO1 + [H] | 4.286
C-H: CSC1CC([CH]O)CO1 + [H] | 4.122
O-H: CSC1CC(C[O])CO1 + [H] | 4.582
C-H: CSC1CC(CO)[CH]O1 + [H] | 4.155

CC(=O)n1cncn1

C-C: [CH3] + O=[C]n1cncn1 | 4.117
C-N: C[C]=O + C1=NC=N[N]1 | 4.222
C-H: [CH2]C(=O)n1cncn1 + [H] | 4.227
C-H: CC(=O)n1[c]ncn1 + [H] | 5.188
C-H: CC(=O)n1cn[c]n1 + [H] | 5.153

CC#CCCBr

C-C: [CH3] + [C]#CCCBr | 5.461
C-C: [C]#CC + [CH2]CBr | 5.286
C-C: [CH2]C#CC + [CH2]Br | 3.393
C-Br: [CH2]CC#CC + [Br] | 3.112
C-H: [CH2]C#CCCBr + [H] | 3.955
C-H: CC#C[CH]CBr + [H] | 3.801
C-H: CC#CC[CH]Br + [H] | 4.329

[N-]=[N+]=NCC(=O)O

C-N: [N]=[N+]=[N-] + [CH2]C(=O)O | 2.843
C-C: [CH2]N=[N+]=[N-] + O=[C]O | 3.539
C-O: [N-]=[N+]=NC[C]=O + [OH] | 4.713
C-H: [N-]=[N+]=N[CH]C(=O)O + [H] | 3.592

O=C(O)C(=O)CCl

C-O: O=[C]C(=O)CCl + [OH] | 4.580
C-C: O=[C]O + O=[C]CCl | 3.433
C-C: O=[C]C(=O)O + [CH2]Cl | 3.549
C-Cl: [CH2]C(=O)C(=O)O + [Cl] | 3.140
C-H: O=C(O)C(=O)[CH]Cl + [H] | 3.783

CSc1ccncc1S

C-S: [CH3] + [S]c1ccncc1S | 2.930
C-S: C[S] + Sc1[c]ccnc1 | 3.757
C-S: CSc1[c]cncc1 + [SH] | 3.762
C-H: [CH2]Sc1ccncc1S + [H] | 4.145
C-H: CSc1[c]cncc1S + [H] | 4.916
C-H: CSc1c[c]ncc1S + [H] | 4.688
C-H: CSc1ccn[c]c1S + [H] | 4.653
S-H: CSc1ccncc1[S] + [H] | 3.402